Calculated electron affinities of radicals (isolated molecules, 298.15 K, ±0.03 eV)

| radical | anion | electron affinity (eV) |
| --- | --- | --- |
| [CH2]C(=O)Nc1cc(Br)c2c(c1)OC(B(O)O)C2 | [CH2-]C(=O)Nc1cc(Br)c2c(c1)OC(B(O)O)C2 | 2.161 |
| CC(=O)[N]c1cc(Br)c2c(c1)OC(B(O)O)C2 | CC(=O)[N-]c1cc(Br)c2c(c1)OC(B(O)O)C2 | 2.953 |
| CC(=O)Nc1cc(Br)c2c(c1)OC(B([O])O)C2 | CC(=O)Nc1cc(Br)c2c(c1)OC(B([O-])O)C2 | 3.677 |